Calculated isomers of C13H17NO3S (gas phase, 298.15 K, ±0.012 eV)

isomer,relative enthalpy (eV)
O=S(=O)(c1ccccc1)[C@@H]1CC[C@H]2CNCO[C@H]21,0.000
O=S(=O)(c1ccccc1)[C@@H]1CC[C@@H]2CNCO[C@H]21,0.000
O=S(=O)(c1ccccc1)[C@@H]1CC[C@@H]2CNCO[C@@H]21,0.006
O=S(=O)(c1ccccc1)[C@@H]1CC[C@H]2CNCO[C@@H]21,0.089